# House of single atoms of C and F, C8F8, calculated

Start (Å):
F -2.94 -0.12 0.03
C -1.54 0.01 -0.03
F -0.19 0.08 0.04
C 1.18 -0.01 -0.11
F 2.68 -0.05 0.14
C 3.12 0.95 0.09
F 3.08 2.55 -0.04
C 3.06 3.85 0.07
F 2.27 4.90 -0.01
C 1.19 5.98 0.00
F 0.14 6.88 0.04
C -0.92 6.25 0.02
F -1.83 5.12 -0.04
C -3.00 4.21 -0.01
F -2.98 2.81 0.03
C -3.14 1.34 -0.06

Relaxed: C3F3, C2F2, C2F and CF2 (difluorocarbene)
Energy released: 53.1 eV, ±2%


# Snake of single atoms of Al and O, Al6O6

Start (Å):
O 0.02 0.01 0.08
Al 0.82 1.51 0.01
Al 2.28 2.33 -0.07
Al 3.47 1.20 -0.05
O 4.43 -0.28 -0.05
O 5.28 -1.72 0.01
Al 6.77 -2.10 -0.07
O 7.93 -1.00 -0.08
O 8.83 0.40 -0.04
O 9.79 1.88 0.05
Al 11.25 2.10 -0.04
Al 12.40 0.76 0.07

Relaxed: Al6O6
Energy released: 722 kcal/mol, ±2%

Relaxed positions (Å):
O (1.53, 0.38, 0.85); Al (2.22, 1.77, 0.42); Al (3.62, 4.00, -0.29); Al (5.12, 1.79, -0.12); O (6.10, 0.49, 0.75); O (5.83, 0.23, -0.78); Al (6.22, -1.32, 0.23); O (7.68, -1.99, -0.70); O (7.92, -1.75, 0.86); O (9.23, 0.54, -0.51); Al (8.52, 2.06, -0.64); Al (9.28, -1.13, -0.25)


# Spider of single atoms of C, H, N and O, C9H10N14O6

Start (Å):
N 1.15 -0.06 -0.09
O 0.77 0.87 -0.13
N -0.27 1.04 -0.11
N -0.90 0.53 0.08
C -0.97 -0.42 -0.02
O -0.20 -0.92 -0.04
N 0.63 -0.91 0.01
H 1.89 0.80 0.55
N 2.67 1.15 0.87
N 3.50 1.51 0.02
N 4.13 1.63 -0.78
N 0.71 2.06 0.48
H 1.12 2.71 0.93
C 1.48 3.51 0.06
N 1.75 4.09 -0.86
C -0.80 1.91 0.51
C -1.11 2.86 0.94
C -1.54 3.41 0.01
C -1.63 4.01 -0.76
N -1.99 0.86 0.56
H -2.77 1.10 0.93
H -3.44 1.34 0.06
H -4.02 1.67 -0.71
N -1.94 -0.73 0.47
H -2.72 -1.04 0.88
O -3.39 -1.48 0.07
C -4.06 -1.70 -0.67
H -0.79 -1.85 0.47
C -1.23 -2.78 0.83
H -1.46 -3.46 0.10
O -1.65 -4.02 -0.72
H 0.77 -1.85 0.53
H 1.13 -2.82 0.83
N 1.35 -3.32 -0.02
O 1.62 -4.07 -0.76
N 2.06 -0.78 0.40
N 2.73 -1.15 0.77
C 3.34 -1.41 0.12
O 4.01 -1.78 -0.65

Relaxed: C7H4N10O3, HN3, CH2O, HNO, H2 and CO
Energy released: 19898 kJ/mol, ±2%

Relaxed positions (Å):
N (2.08, -1.09, -1.38); O (0.96, 1.50, -1.64); N (0.03, 1.73, -0.85); N (-1.14, 0.93, -0.79); C (-1.18, -0.51, -0.75); O (-0.16, -1.16, -1.35); N (1.00, -1.02, -0.51); H (3.13, 1.77, -0.81); N (3.65, 1.53, 0.03); N (4.50, 2.41, 0.25); N (5.32, 3.12, 0.58); N (0.68, 3.84, 0.10); H (0.34, 4.54, 0.75); C (1.75, 4.11, -0.66); N (2.70, 4.37, -1.28); C (-0.16, 2.77, -0.05); C (-1.41, 2.66, 0.61); C (-1.89, 3.57, 1.51); C (-1.95, 4.60, 2.24); N (-1.95, 1.54, 0.14); H (-2.73, 0.99, 0.47); H (-4.04, 1.37, 2.22); H (-4.21, 0.67, 2.03); N (-2.22, -1.02, -0.29); H (-2.18, -2.05, -0.35); O (-5.03, -2.92, -0.71); C (-5.40, -1.87, -0.89); H (-1.02, -4.67, -0.66); C (-1.96, -4.11, -0.50); H (-3.73, -4.62, -0.34); O (-2.87, -5.04, -0.47); H (0.99, -1.84, 0.11); H (1.62, -3.31, 2.25); N (0.84, -3.35, 1.55); O (0.14, -4.30, 1.78); N (3.19, -1.27, -0.88); N (3.16, -1.50, 0.54); C (4.12, -1.08, 1.20); O (4.94, -0.75, 1.94)

Heated to 2200 K, 1.5 ps at each temperature: C2H3N7O2, C5HN2, HN3, CH2O, HNO and 3 other small pieces


# Spiral of single atoms of C, C29

Start (Å):
C -0.23 0.71 -0.06
C -1.42 -0.10 0.02
C -1.11 -1.28 0.01
C 0.06 -1.92 -0.03
C 1.39 -1.74 0.06
C 2.29 -0.76 0.07
C 2.57 0.57 -0.02
C 2.17 1.71 0.03
C 1.29 2.78 -0.05
C 0.02 3.12 -0.04
C -1.29 3.07 0.05
C -2.38 2.50 -0.10
C -3.31 1.46 0.04
C -3.71 0.23 -0.11
C -3.80 -1.01 -0.02
C -3.39 -2.32 -0.01
C -2.75 -3.35 -0.00
C -1.44 -4.12 -0.02
C -0.17 -4.47 0.01
C 1.09 -4.53 0.03
C 2.43 -3.98 0.06
C 3.47 -3.32 0.00
C 4.34 -2.24 0.07
C 4.90 -1.23 -0.03
C 5.09 0.09 0.09
C 5.01 1.52 0.07
C 4.54 2.84 -0.02
C 3.87 3.96 0.01
C 2.97 4.98 0.08

Relaxed: C29
Energy released: 1493 kJ/mol, ±2%


# Spiral of single atoms of H and Li, H13Li15

Start (Å):
Li (-1.42, -0.03, -0.09); H (-1.16, -1.37, -0.00); H (0.20, -2.09, 0.05); Li (1.53, -1.84, 0.05); H (2.52, -0.70, -0.01); H (2.74, 0.58, -0.07); Li (2.37, 1.98, -0.01); H (1.45, 2.89, -0.04); Li (0.05, 3.55, -0.04); H (-1.35, 3.33, 0.11); Li (-2.70, 2.73, -0.05); Li (-3.67, 1.69, -0.07); H (-4.12, 0.41, -0.03); H (-4.10, -1.12, 0.00); Li (-3.74, -2.51, -0.07); Li (-2.78, -3.60, -0.01); H (-1.52, -4.38, -0.01); H (-0.33, -4.72, -0.03); Li (1.19, -4.79, 0.03); H (2.51, -4.45, 0.08); Li (3.81, -3.51, 0.13); Li (4.81, -2.47, -0.00); H (5.32, -1.15, -0.07); Li (5.55, 0.32, 0.02); Li (5.45, 1.62, -0.05); H (4.96, 3.04, -0.03); Li (4.19, 4.22, -0.02); Li (3.14, 5.33, 0.01)

Relaxed: H9Li15 and 2 H2
Energy released: 762 kcal/mol, ±2%

Heated to 2200 K, 1.5 ps at each temperature: 3 H2Li3, HLi2, HLi, 2 H2, Li2 and 2 other small pieces


# Stick-man of single atoms of H, O and S, H12S3O4

Start (Å):
H (1.57, 0.08, -0.01); H (0.77, 1.42, -0.03); H (-0.73, 1.37, -0.15); H (-1.52, -0.06, 0.10); H (-0.81, -1.24, -0.03); H (0.74, -1.26, -0.01); S (-0.01, -3.15, 0.00); S (-0.01, -4.69, 0.00); S (-0.06, -6.20, 0.00); O (-3.65, -1.75, 0.05); O (-2.13, -2.23, -0.03); O (2.19, -2.40, 0.09); O (3.63, -2.02, 0.01); H (-2.56, -10.21, -0.05); H (-1.79, -9.05, 0.07); H (-1.12, -8.00, 0.08); H (1.03, -7.93, -0.03); H (1.70, -9.09, -0.11); H (2.64, -10.32, 0.09)

Relaxed: H2S (hydrogen sulfide), 5 H2, S2 and 2 O2
Energy released: 33.1 eV, ±2%

Relaxed positions (Å):
H (2.37, 2.17, -0.08); H (2.97, 1.74, -0.04); H (-2.48, 2.26, 0.08); H (-3.18, 2.02, 0.01); H (-0.52, 0.26, -0.05); H (0.22, 0.34, -0.03); S (0.05, -3.01, -0.00); S (0.06, -4.90, 0.00); S (-0.05, -8.50, -0.00); O (-4.17, -0.85, -0.01); O (-3.06, -1.31, -0.07); O (3.34, -1.69, 0.13); O (4.50, -1.35, 0.07); H (-2.93, -11.30, 0.44); H (-2.72, -11.34, -0.27); H (-1.01, -9.43, 0.11); H (0.92, -9.42, 0.03); H (2.77, -11.20, -0.50); H (2.82, -11.18, 0.24)